## Enthalpies of isomers (computed, isolated molecules, 298.15 K, from a machine-learned potential, ±0.3 kcal/mol)

### C9H10O4

isomer	enthalpy above the lowest of these (kcal/mol)
C#CCCC(=O)/C=C(\O)C(=O)OC	0.0
C#CCCC(=O)/C=C(/O)C(=O)OC	9.4

### C15H19N4P

isomer	enthalpy above the lowest of these (kcal/mol)
CP(C)[C@@H]1CC[C@H](/N=C/c2ccc3ncnnc3c2)C1	0.1
CP(C)[C@@H]1CC[C@@H](/N=C\c2ccc3ncnnc3c2)C1	7.0
CP(C)[C@@H]1CC[C@H](/N=C\c2ccc3ncnnc3c2)C1	6.9
CP(C)[C@@H]1CC[C@@H](/N=C/c2ccc3ncnnc3c2)C1	0.0